**Calculated reaction thermochemistry (gas phase, 298.15 K, ±3 kJ/mol)**

reaction: type, ΔH (kJ/mol)
NCC1CCNC1 + C -> CC1CCNC1 + CN: exchange of groups with methane, 20
NCC1CCNC1 + ClCl -> NCC1CNC(Cl)C1 + Cl: chlorination of a saturated carbon, -158
NCC1CCNC1 + ClCl -> NCC1CCNC1Cl + Cl: chlorination of a saturated carbon, -160
C#CNC(=O)N[Si](C)(C)C + ClCl -> C#CNC(=O)N[Si](C)(C)CCl + Cl: chlorination of a saturated carbon, -107
C#CNC(=O)N[Si](C)(C)C + O -> C#CNC(=O)O + C[Si](C)(C)N: hydrolysis of the C(=O)-N bond, 37
C#CNC(=O)N[Si](C)(C)C + O -> C#CN + C[Si](C)(C)NC(=O)O: hydrolysis of the C(=O)-N bond, 8
C#CNC(=O)N[Si](C)(C)C + [H][H] -> C=CNC(=O)N[Si](C)(C)C: hydrogenation of the C#C bond to C=C, -194
CCc1cccc2cc[nH]c12 + C -> CC + Cc1cccc2cc[nH]c12: exchange of groups with methane, 10
CCc1cccc2cc[nH]c12 + O[N+](=O)[O-] -> CCc1cccc2c([N+](=O)[O-])c[nH]c12 + O: nitration of the aromatic ring with nitric acid, -130
CCc1cccc2cc[nH]c12 + ClCl -> CCc1cccc2c(Cl)c[nH]c12 + Cl: chlorination of the aromatic ring, -115
CCc1cccc2cc[nH]c12 + ClCl -> CC(Cl)c1cccc2cc[nH]c12 + Cl: chlorination of a saturated carbon, -132
CC(=O)OC1CC(Br)CCC1=O + O -> CC(=O)O + O=C1CCC(Br)CC1O: hydrolysis of the C(=O)-O bond, 1
CC(=O)OC1CC(Br)CCC1=O -> CC(=O)OC1C=CCCC1=O + Br: loss of hydrogen bromide, 78
CC(=O)OC1CC(Br)CCC1=O + ClCl -> CC(=O)OC1C(=O)CCC(Br)C1Cl + Cl: chlorination of a saturated carbon, -117
CC(=O)OC1CC(Br)CCC1=O -> CC(=O)OC1CC=CCC1=O + Br: loss of hydrogen bromide, 70